## Conformers of CN(c1cccnc1)[C@H]1SC[C@@H]2CCCC[C@H]21 (computed, isolated molecules, atoms numbered as in the SMILES, hydrogens last, machine-learned potential, ±0.4 kJ/mol)

conformer: shape, relative energy (kJ/mol)
1: C1-N2-C3-C4 125°; C1-N2-C9-S10 -58°; C11 on C12 equatorial; C9 on C17 equatorial, 0.00
2: C1-N2-C3-C4 19°; C1-N2-C9-S10 -56°; C11 on C12 equatorial; C9 on C17 equatorial, 0.33
3: C1-N2-C3-C4 -55°; C1-N2-C9-S10 -59°; C11 on C12 equatorial; C9 on C17 equatorial, 2.00
4: C1-N2-C3-C4 -7°; C1-N2-C9-S10 -56°; C11 on C12 equatorial; C9 on C17 equatorial, 2.51
5: C1-N2-C3-C4 -172°; C1-N2-C9-S10 -39°; C11 on C12 equatorial; C9 on C17 equatorial, 3.82